Conformers of COc1ccc(/C=N/OC(C)=O)cc1 (calculated, isolated molecules, atoms numbered as in the SMILES, hydrogens last, machine-learned potential, ±0.004 eV):

conformer	shape	energy above the lowest (eV)
1	C1-O2-C3-C4 -180°; C5-C6-C7-N8 0°; C7-N8-O9-C10 180°; N8-O9-C10-C11 0°	0.000
2	C1-O2-C3-C4 180°; C5-C6-C7-N8 0°; C7-N8-O9-C10 -179°; N8-O9-C10-C11 180°	0.006
3	C1-O2-C3-C4 -180°; C5-C6-C7-N8 -180°; C7-N8-O9-C10 -180°; N8-O9-C10-C11 -180°	0.009
4	C1-O2-C3-C4 -179°; C5-C6-C7-N8 0°; C7-N8-O9-C10 -177°; N8-O9-C10-C11 -177°	0.009
5	C1-O2-C3-C4 180°; C5-C6-C7-N8 180°; C7-N8-O9-C10 -180°; N8-O9-C10-C11 0°	0.010